Calculated forces (±0.009 eV/Å), one bond to hydrogen stretched or pressed. Atoms in the order of the SMILES, hydrogens last

| molecule | bond | relaxed length (Å) | length (Å) | force on H, away from its neighbour (eV/Å) | energy above the relaxed shape (eV) |
| --- | --- | --- | --- | --- | --- |
| NCc1ccc(CCl)cc1 | C7–H18 | 1.086 | 0.999 | 3.750 | 0.149 |